Reaction energies (calculated, gas phase, 298.15 K, machine-learned potential, ±0.6 kcal/mol):

reaction	type	reaction enthalpy (kcal/mol)	Gibbs energy of reaction (kcal/mol)
CC1CCC2CSC2C1 + OO → CC1CCC2CS(=O)C2C1 + O	oxidation of the sulfur atom with hydrogen peroxide	-54.5	-53.1
Nc1csc(C2CC2)n1 + ClCl → Nc1nc(C2CC2)sc1Cl + Cl	chlorination of the aromatic ring	-25.7	-25.3
O=C(S)C1CO1 + ClCl → O=C(S)C1OC1Cl + Cl	chlorination of a saturated carbon	-27.6	-27.2
CCc1cscc1F + ClCl → Fc1cscc1CCCl + Cl	chlorination of a saturated carbon	-28.5	-27.8
[N-]=[N+]=NC(=O)CCCl + O → [N-]=[N+]=NC(=O)CCO + Cl	exchange of chlorine for hydroxyl	3.5	4.7
CC(C)(C)CC(N)CF + C → CC(C)(C)CCN + CCF	exchange of groups with methane	4.8	2.0